## Reaction energies (calculated, gas phase, 298.15 K, machine-learned potential, ±0.6 kcal/mol)

reaction	type	heat of reaction (kcal/mol)	Gibbs energy of reaction (kcal/mol)	log10 K
CC(C)N1CCCC1 + chlorine, ClCl ⇌ CC(C)(Cl)N1CCCC1 + hydrogen chloride, Cl	chlorination of a saturated carbon	-38.2	-37.0	27.1
CC(C)N1CCCC1 + methane, C ⇌ ethane, CC + CCN1CCCC1	exchange of groups with methane	4.6	3.6	-2.6
CC(C)N1CCCC1 + chlorine, ClCl ⇌ CC(CCl)N1CCCC1 + hydrogen chloride, Cl	chlorination of a saturated carbon	-28.0	-27.5	20.2
CC1CCN(Br)C1 + chlorine, ClCl ⇌ CC1CC(Cl)N(Br)C1 + hydrogen chloride, Cl	chlorination of a saturated carbon	-33.3	-32.6	23.9
CC1CCN(Br)C1 + chlorine, ClCl ⇌ CC1CCN(Br)C1Cl + hydrogen chloride, Cl	chlorination of a saturated carbon	-33.2	-32.4	23.8
CC1CCN(C#N)C1 + chlorine, ClCl ⇌ CC1(Cl)CCN(C#N)C1 + hydrogen chloride, Cl	chlorination of a saturated carbon	-31.8	-30.6	22.5
CC1CCN(C#N)C1 + chlorine, ClCl ⇌ CC1CC(Cl)N(C#N)C1 + hydrogen chloride, Cl	chlorination of a saturated carbon	-32.3	-31.9	23.4
CC1CCN(C#N)C1 + water, O ⇌ CC1CCN(C(N)=O)C1	addition of water to the C≡N bond	-31.2	-19.6	14.4
CC1CCN(C(C)C)C1 + chlorine, ClCl ⇌ CC1CCN(C(C)(C)Cl)C1 + hydrogen chloride, Cl	chlorination of a saturated carbon	-38.6	-37.6	27.5
CC1CCN(C(C)C)C1 + chlorine, ClCl ⇌ CC1CN(C(C)C)CC1Cl + hydrogen chloride, Cl	chlorination of a saturated carbon	-31.0	-30.4	22.3
CC1CCN(C(C)C)C1 + methane, C ⇌ ethane, CC + CCN1CCC(C)C1	exchange of groups with methane	4.6	3.4	-2.5
CC1CCN(C(F)(F)F)C1 + chlorine, ClCl ⇌ FC(F)(F)N1CCC(CCl)C1 + hydrogen chloride, Cl	chlorination of a saturated carbon	-28.8	-27.8	20.4
CC1CCN(C(F)(F)F)C1 + chlorine, ClCl ⇌ CC1CC(Cl)N(C(F)(F)F)C1 + hydrogen chloride, Cl	chlorination of a saturated carbon	-32.0	-31.1	22.8
CC1CCN(C(N)=O)C1 + chlorine, ClCl ⇌ NC(=O)N1CCC(CCl)C1 + hydrogen chloride, Cl	chlorination of a saturated carbon	-28.2	-27.8	20.4
CC1CCN(C(N)=O)C1 + chlorine, ClCl ⇌ CC1(Cl)CCN(C(N)=O)C1 + hydrogen chloride, Cl	chlorination of a saturated carbon	-32.6	-31.6	23.2
CC1CCN(C(N)=O)C1 + water, O ⇌ CC1CCN(C(=O)O)C1 + ammonia, N	hydrolysis of the C(=O)-N bond	-1.2	-1.2	0.9